## Bond dissociation enthalpy by substituent, calculated (isolated molecules, 298.15 K, ±0.7 kcal/mol)

substituent      molecule                              product                                        bond dissociation enthalpy (kcal/mol)
2-furyl          N=C(CC1CCC1)OCc1ccco1                 N=C([O])CC1CCC1 + [CH2]c1ccco1                 64.1
4-nitrophenyl    N=C(CC1CCC1)OCc1ccc([N+](=O)[O-])cc1  N=C([O])CC1CCC1 + [CH2]c1ccc([N+](=O)[O-])cc1  66.6
4-methoxyphenyl  COc1ccc(COC(=N)CC2CCC2)cc1            [CH2]c1ccc(OC)cc1 + N=C([O])CC1CCC1            68.1
carboxy          N=C(CC1CCC1)OCC(=O)O                  N=C([O])CC1CCC1 + [CH2]C(=O)O                  74.4
methoxycarbonyl  COC(=O)COC(=N)CC1CCC1                 [CH2]C(=O)OC + N=C([O])CC1CCC1                 74.8
bromo            N=C(CC1CCC1)OCBr                      N=C([O])CC1CCC1 + [CH2]Br                      76.9
H                COC(=N)CC1CCC1                        [CH3] + N=C([O])CC1CCC1                        77.6
chloromethyl     N=C(CC1CCC1)OCCCl                     N=C([O])CC1CCC1 + [CH2]CCl                     79.6